Reaction enthalpies from bond strengths, calculated (gas phase, 298.15 K, bond dissociation enthalpies in kJ/mol, machine-learned potential, ±2 kJ/mol):

O=C1CCCC1[N+](=O)[O-] + chlorine (ClCl) -> hydrogen chloride (Cl) + O=C1CC(Cl)CC1[N+](=O)[O-]
Broken: H-C in O=C1CCCC1[N+](=O)[O-] 413.8, Cl-Cl in chlorine (ClCl) 242.0
Formed: H-Cl in hydrogen chloride (Cl) 431.1, C-Cl in O=C1CC(Cl)CC1[N+](=O)[O-] 348.7
ΔH = 655.8 - 779.8 = -124.0 kJ/mol